# Conformers, computed (gas phase, atoms numbered as in the SMILES, hydrogens last, machine-learned potential, ±0.004 eV)

## O=COc1ccc(F)nc1C(=O)OC/C=N\O

conformer: shape, ΔE (eV)
1: O1-C2-O3-C4 -2°; C2-O3-C4-C5 124°; N9-C10-C11-O12 144°; C10-C11-O13-C14 -178°; C11-O13-C14-C15 74°, 0.000
2: O1-C2-O3-C4 7°; C2-O3-C4-C5 -114°; N9-C10-C11-O12 -171°; C10-C11-O13-C14 -180°; C11-O13-C14-C15 179°, 0.025
3: O1-C2-O3-C4 8°; C2-O3-C4-C5 -109°; N9-C10-C11-O12 177°; C10-C11-O13-C14 179°; C11-O13-C14-C15 -76°, 0.036
4: O1-C2-O3-C4 -8°; C2-O3-C4-C5 110°; N9-C10-C11-O12 -180°; C10-C11-O13-C14 -179°; C11-O13-C14-C15 -76°, 0.042
5: O1-C2-O3-C4 -8°; C2-O3-C4-C5 105°; N9-C10-C11-O12 -171°; C10-C11-O13-C14 -178°; C11-O13-C14-C15 -75°, 0.101

## O=COc1ccccc1CCO

1: O1-C2-O3-C4 1°; C2-O3-C4-C5 75°; C8-C9-C10-C11 -84°; C9-C10-C11-O12 -68°; C10-C11-O12-H22 70°; hydrogen bond O12-H···O1 2.28 Å, 0.000
2: O1-C2-O3-C4 1°; C2-O3-C4-C5 96°; C8-C9-C10-C11 99°; C9-C10-C11-O12 -62°; C10-C11-O12-H22 61°, 0.053
3: O1-C2-O3-C4 -2°; C2-O3-C4-C5 -101°; C8-C9-C10-C11 76°; C9-C10-C11-O12 -70°; C10-C11-O12-H22 161°, 0.082
4: O1-C2-O3-C4 -1°; C2-O3-C4-C5 -86°; C8-C9-C10-C11 86°; C9-C10-C11-O12 180°; C10-C11-O12-H22 -178°, 0.086
5: O1-C2-O3-C4 -1°; C2-O3-C4-C5 -95°; C8-C9-C10-C11 -100°; C9-C10-C11-O12 -180°; C10-C11-O12-H22 180°, 0.095

## O=COc1nc(C(=O)O)ns1

1: O1-C2-O3-C4 0°; C2-O3-C4-N5 -180°; N5-C6-C7-O8 0°; C6-C7-O9-H13 0°; hydrogen bond O9-H···N10 2.08 Å, 0.000
2: O1-C2-O3-C4 0°; C2-O3-C4-N5 -180°; N5-C6-C7-O8 -1°; C6-C7-O9-H13 180°, 0.033
3: O1-C2-O3-C4 0°; C2-O3-C4-N5 180°; N5-C6-C7-O8 180°; C6-C7-O9-H13 -180°, 0.048
4: O1-C2-O3-C4 -180°; C2-O3-C4-N5 -1°; N5-C6-C7-O8 1°; C6-C7-O9-H13 0°; hydrogen bond O9-H···N10 2.09 Å, 0.135
5: O1-C2-O3-C4 180°; C2-O3-C4-N5 0°; N5-C6-C7-O8 0°; C6-C7-O9-H13 -180°, 0.154